Reaction enthalpies from bond strengths, computed (isolated molecules, 298.15 K, bond dissociation enthalpies in kJ/mol, ±2 kJ/mol):

C=CC=C(O)CC=O + hydrogen peroxide, OO → C=CC=C(O)CC(=O)O + water, O: ΔH -373.0 kJ/mol
  broken: C-H in C=CC=C(O)CC=O 376.4, O-O in hydrogen peroxide, OO 209.5
  formed: C-O in C=CC=C(O)CC(=O)O 462.5, H-O in water, O 496.4